Electron affinities of radicals (computed, isolated molecules, 298.15 K, from a machine-learned potential, ±2 kJ/mol)

| radical | anion | electron affinity (kJ/mol) |
| --- | --- | --- |
| CSCC(=O)C(=O)[CH]N(C)C | CSCC(=O)C(=O)[CH-]N(C)C | 157.7 |
| CS(=O)(=O)[C]1CCC(S)CC1 | CS(=O)(=O)[C-]1CCC(S)CC1 | 196.0 |
| [CH2]C(=O)OCOC(=O)NCc1ccccc1 | [CH2-]C(=O)OCOC(=O)NCc1ccccc1 | 204.5 |
| CS[CH]C(=O)C(=O)CN(C)C | CS[CH-]C(=O)C(=O)CN(C)C | 218.2 |
| [CH2]S(=O)(=O)C1CCC(S)CC1 | [CH2-]S(=O)(=O)C1CCC(S)CC1 | 231.4 |
| [CH2]C(=O)c1cscc1S(C)(=O)=O | [CH2-]C(=O)c1cscc1S(C)(=O)=O | 249.7 |
| CS(=O)(=O)C1CCC([S])CC1 | CS(=O)(=O)C1CCC([S-])CC1 | 253.4 |
| [CH2]S(=O)(=O)c1cscc1C(C)=O | [CH2-]S(=O)(=O)c1cscc1C(C)=O | 257.8 |
| C=CC([O])C(O)Cc1ccncc1 | C=CC([O-])C(O)Cc1ccncc1 | 286.8 |
| C=CC(O)C([O])Cc1ccncc1 | C=CC(O)C([O-])Cc1ccncc1 | 293.6 |
| CC(=O)OCOC(=O)[N]Cc1ccccc1 | CC(=O)OCOC(=O)[N-]Cc1ccccc1 | 304.7 |